Calculated conformers (isolated molecules, atoms numbered as in the SMILES, hydrogens last, ±0.004 eV)

O=C(O)[C@@H](N[N+](=O)[O-])c1cccs1

conformer: shape, energy above the lowest (eV)
1: O1-C2-O3-H14 0°; O1-C2-C4-N5 -29°; C2-C4-N5-N6 -55°; C4-N5-N6-O7 159°; C2-C4-C9-C10 -40°, 0.000
2: O1-C2-O3-H14 0°; O1-C2-C4-N5 -29°; C2-C4-N5-N6 -54°; C4-N5-N6-O7 159°; C2-C4-C9-C10 130°, 0.016
3: O1-C2-O3-H14 -2°; O1-C2-C4-N5 -30°; C2-C4-N5-N6 180°; C4-N5-N6-O7 -152°; C2-C4-C9-C10 135°, 0.037
4: O1-C2-O3-H14 0°; O1-C2-C4-N5 -32°; C2-C4-N5-N6 -77°; C4-N5-N6-O7 -161°; C2-C4-C9-C10 -53°, 0.082
5: O1-C2-O3-H14 -2°; O1-C2-C4-N5 150°; C2-C4-N5-N6 -73°; C4-N5-N6-O7 23°; C2-C4-C9-C10 -61°, 0.114

O=C(O)[C@@H](N[SiH3])B(O)O

1: O1-C2-O3-H10 0°; O1-C2-C4-N5 179°; C2-C4-N5-Si6 -81°; C2-C4-B7-O8 -145°; C4-B7-O8-H16 -179°; hydrogen bond N5-H···O8 2.29 Å; hydrogen bond O9-H···O1 1.97 Å, 0.000
2: O1-C2-O3-H10 -1°; O1-C2-C4-N5 -42°; C2-C4-N5-Si6 -164°; C2-C4-B7-O8 145°; C4-B7-O8-H16 173°; hydrogen bond O9-H···O1 2.30 Å, 0.143
3: O1-C2-O3-H10 0°; O1-C2-C4-N5 137°; C2-C4-N5-Si6 59°; C2-C4-B7-O8 25°; C4-B7-O8-H16 177°, 0.147
4: O1-C2-O3-H10 0°; O1-C2-C4-N5 -5°; C2-C4-N5-Si6 -80°; C2-C4-B7-O8 -63°; C4-B7-O8-H16 -177°, 0.267

O=C(O)[C@@H](N[SiH3])OC(F)(F)F

1: O1-C2-O3-H12 -1°; O1-C2-C4-N5 -52°; C2-C4-N5-Si6 -166°; C2-C4-O7-C8 81°; C4-O7-C8-F9 -62°, 0.000
2: O1-C2-O3-H12 -3°; O1-C2-C4-N5 -18°; C2-C4-N5-Si6 -169°; C2-C4-O7-C8 -54°; C4-O7-C8-F9 -173°, 0.028
3: O1-C2-O3-H12 0°; O1-C2-C4-N5 115°; C2-C4-N5-Si6 -152°; C2-C4-O7-C8 83°; C4-O7-C8-F9 -59°, 0.055
4: O1-C2-O3-H12 -174°; O1-C2-C4-N5 -1°; C2-C4-N5-Si6 -164°; C2-C4-O7-C8 124°; C4-O7-C8-F9 -64°, 0.065

O=C(O)[C@@H](N[SiH3])c1ccc(Cl)cc1

1: O1-C2-O3-H14 -2°; O1-C2-C4-N5 -18°; C2-C4-N5-Si6 -175°; C2-C4-C7-C8 96°, 0.000
2: O1-C2-O3-H14 -2°; O1-C2-C4-N5 -26°; C2-C4-N5-Si6 -82°; C2-C4-C7-C8 -52°, 0.072
3: O1-C2-O3-H14 1°; O1-C2-C4-N5 142°; C2-C4-N5-Si6 -93°; C2-C4-C7-C8 -131°, 0.083
4: O1-C2-O3-H14 -180°; O1-C2-C4-N5 -173°; C2-C4-N5-Si6 -131°; C2-C4-C7-C8 142°, 0.119

O=C(O)[C@@H](N[SiH3])c1ccc(F)cc1

1: O1-C2-O3-H14 -2°; O1-C2-C4-N5 -17°; C2-C4-N5-Si6 179°; C2-C4-C7-C8 103°, 0.000
2: O1-C2-O3-H14 -2°; O1-C2-C4-N5 -19°; C2-C4-N5-Si6 -176°; C2-C4-C7-C8 -83°, 0.000
3: O1-C2-O3-H14 -2°; O1-C2-C4-N5 -26°; C2-C4-N5-Si6 -81°; C2-C4-C7-C8 129°, 0.071
4: O1-C2-O3-H14 0°; O1-C2-C4-N5 143°; C2-C4-N5-Si6 -154°; C2-C4-C7-C8 66°, 0.080
5: O1-C2-O3-H14 -176°; O1-C2-C4-N5 168°; C2-C4-N5-Si6 -99°; C2-C4-C7-C8 128°, 0.124

O=C(O)[C@@H](N[SiH3])c1ccc([N+](=O)[O-])cc1

1: O1-C2-O3-H16 -2°; O1-C2-C4-N5 -17°; C2-C4-N5-Si6 -171°; C2-C4-C7-C8 95°; C9-C10-N11-O12 -179°, 0.000
2: O1-C2-O3-H16 -1°; O1-C2-C4-N5 -24°; C2-C4-N5-Si6 -85°; C2-C4-C7-C8 -52°; C9-C10-N11-O12 -1°, 0.074
3: O1-C2-O3-H16 1°; O1-C2-C4-N5 139°; C2-C4-N5-Si6 -85°; C2-C4-C7-C8 102°; C9-C10-N11-O12 0°, 0.137